Computed positions (Å) and forces (eV/Å, ±0.009), distorted molecules. Atoms in the order of the SMILES, hydrogens last

CCNC(=S)Nc1ccc(C)cc1

Energy above the relaxed shape: 5.78 eV

27
positions, forces
C -0.28 0.22 -4.11 -10.64 2.65 -3.60
C -1.06 1.04 -3.02 8.02 4.85 -5.56
N -0.92 0.57 -1.81 -0.66 -4.10 7.52
C -1.90 -0.35 -1.33 -0.74 2.76 -6.05
S -3.33 -0.80 -2.24 1.91 0.52 0.86
N -1.79 -0.68 -0.12 0.33 -7.62 8.51
C -0.62 -0.64 0.85 -3.92 6.00 -2.87
C 0.03 -1.60 1.50 -4.10 -7.58 -5.42
C 0.99 -1.40 2.28 7.15 1.39 7.34
C 1.35 -0.07 2.74 4.02 -6.08 2.88
C 2.53 0.24 3.79 -2.93 -3.19 -4.12
C 0.70 0.84 2.15 -3.29 7.37 -2.08
C -0.38 0.66 1.25 0.69 0.86 -0.17
H -0.85 -0.70 -4.08 0.35 -0.52 -0.75
H 0.62 0.10 -3.91 8.12 -0.94 1.90
H -0.44 0.81 -5.17 0.55 -1.69 2.49
H -0.36 2.13 -3.10 -1.66 -2.37 0.65
H -1.92 1.46 -3.27 -4.00 0.63 -1.06
H -0.06 0.61 -1.20 -1.57 0.14 -1.57
H -2.37 -1.64 0.17 1.42 3.63 -1.53
H -0.12 -2.70 1.14 -0.04 1.93 0.73
H 1.57 -2.22 2.78 -0.75 0.48 -0.78
H 2.37 1.21 3.98 0.34 3.52 1.04
H 2.42 -0.40 4.58 -0.32 -1.16 2.13
H 3.38 -0.07 3.25 1.62 0.38 -0.45
H 0.95 1.88 2.43 -0.43 -0.47 -0.34
H -0.92 1.57 0.87 0.52 -1.38 0.28

NC=C=CCCCO

Energy above the relaxed shape: 4.18 eV

19
positions, forces
N -0.66 -0.06 2.45 8.81 0.51 3.15
C -1.22 0.67 1.53 -8.44 -1.88 -0.38
C -0.84 1.36 0.53 0.06 -0.43 0.90
C -0.40 1.67 -0.61 3.07 2.49 -4.37
C 0.22 0.79 -1.82 -1.17 -1.10 2.08
C 0.09 -0.79 -1.54 1.66 8.50 11.75
C 1.23 -1.19 -0.30 -0.61 3.09 -2.30
O 0.77 -2.19 0.56 2.90 -1.58 -3.04
H -0.97 -0.22 3.41 -0.40 0.67 -0.75
H 0.44 0.49 2.50 -3.51 -2.68 0.56
H -2.39 0.24 1.60 2.25 1.84 -0.86
H -0.18 2.76 -0.83 -0.52 -1.22 0.14
H -0.42 1.04 -2.66 0.32 0.13 -0.44
H 1.26 1.11 -1.95 -0.18 0.13 -0.20
H -0.84 -0.78 -1.08 -1.63 -1.06 0.43
H 0.22 -1.25 -2.30 1.41 -6.43 -9.64
H 1.46 -0.14 0.24 -0.62 -2.32 -0.91
H 2.17 -1.41 -0.88 -0.94 -0.46 1.07
H 0.25 -1.78 1.17 -2.46 1.79 2.82

OCc1cc(C2CC2)on1

Energy above the relaxed shape: 0.37 eV

19
positions, forces
O -3.86 0.09 1.35 0.61 -1.06 1.37
C -2.61 -0.46 1.83 -2.35 -1.21 -1.33
C -1.49 -0.21 0.94 1.27 1.13 -2.27
C -0.14 -0.64 1.04 0.45 -0.12 0.35
C 0.50 -0.08 -0.04 -1.37 -0.09 -0.14
C 1.85 -0.12 -0.58 0.77 -0.62 1.45
C 2.11 -0.20 -2.05 -1.31 1.75 0.86
C 2.43 1.09 -1.29 -1.51 -1.07 -0.33
O -0.44 0.61 -0.75 1.77 0.00 -0.57
N -1.65 0.54 -0.17 -1.05 -1.02 2.23
H -3.65 0.63 0.60 0.30 0.73 -1.04
H -2.43 -0.09 2.79 0.42 0.77 1.65
H -2.75 -1.55 1.93 0.05 0.46 -0.05
H 0.30 -1.28 1.82 -0.24 0.45 -0.52
H 2.52 -0.71 0.09 -0.46 0.64 -0.76
H 1.24 -0.18 -2.67 -0.27 -0.02 -0.35
H 2.90 -0.79 -2.35 1.48 -1.05 -0.62
H 3.44 1.30 -1.10 0.95 0.46 0.17
H 1.71 1.91 -1.39 0.48 -0.13 -0.11